Geometry and vibrations of CCc1ccnc(N(C)C)c1, C9H14N2 (calculated, isolated molecules, Å, at the energy minimum):

25
CCc1ccnc(N(C)C)c1 C9H14N2
C -3.530 -0.307 0.113
C -2.577 0.170 -0.982
C -1.186 -0.358 -0.769
C -0.825 -1.631 -1.216
C 0.461 -2.071 -0.963
N 1.385 -1.366 -0.306
C 1.038 -0.156 0.148
N 1.989 0.528 0.873
C 1.778 1.932 1.140
C 3.371 0.098 0.760
C -0.242 0.389 -0.086
H -4.537 0.074 -0.052
H -3.575 -1.396 0.135
H -3.189 0.032 1.090
H -2.554 1.260 -1.001
H -2.943 -0.162 -1.955
H -1.523 -2.253 -1.759
H 0.783 -3.044 -1.314
H 1.726 2.536 0.226
H 0.861 2.084 1.706
H 2.604 2.295 1.746
H 3.943 0.569 1.556
H 3.811 0.374 -0.205
H 3.428 -0.979 0.861
H -0.497 1.382 0.252

Frequencies (harmonic, cm-1): 30, 62, 109, 132, 144, 170, 204, 246, 268, 312, 357, 405, 469, 504, 531, 568, 671, 748, 759, 795, 828, 858, 869, 979, 984, 996, 1024, 1084, 1087, 1094, 1124, 1133, 1164, 1192, 1248, 1261, 1279, 1313, 1349, 1358, 1392, 1412, 1443, 1454, 1486, 1495, 1496, 1504, 1506, 1512, 1516, 1528, 1548, 1609, 1654, 2986, 2999, 3039, 3045, 3086, 3087, 3103, 3120, 3121, 3138, 3163, 3172, 3194, 3206
Zero-point energy: 573 kJ/mol
Entropy at 298.15 K (vibrations below 60 cm^-1 counted as 60): 442.0 J/(mol K)
Rotational constants (GHz): 2.072, 0.707, 0.556